Distorted molecules, computed positions (nm), displacements from the relaxed shape (nm), forces (kJ/mol/nm, ±9) and work on the way back, half of force times distance (kJ/mol). Atoms in the order of the SMILES, hydrogens last

## CN(C)/C=C(/Cc1ccccc1)C1CC1

atom x y z dx dy dz Fx Fy Fz work
C1 -0.2171 -0.0303 0.3611 0.0000 0.0000 0.0000 -17 42 -31 0.0
N2 -0.1004 -0.0127 0.2768 0.0000 0.0000 0.0000 17 -70 2 0.0
C3 -0.0129 -0.1292 0.2831 0.0000 0.0000 0.0000 12 -7 1 0.0
C4 -0.1346 0.0252 0.1451 0.0000 0.0000 0.0000 59 40 26 0.0
C5 -0.0488 0.0797 0.0572 0.0000 0.0000 0.0000 -284 349 753 0.0
C6 -0.0963 0.1100 -0.0823 0.0000 0.0000 0.0000 -1888 922 3235 0.0
C7 -0.0448 0.0120 -0.1667 -0.0114 -0.0114 0.0228 4514 5231 -9141 159.8
C8 0.0237 0.0804 -0.3029 0.0000 0.0000 0.0000 -993 -1932 2057 0.0
C9 0.0819 0.0009 -0.4014 0.0000 0.0000 0.0000 -595 1365 968 0.0
C10 0.0831 -0.1372 -0.3874 0.0000 0.0000 0.0000 -311 -1239 718 0.0
C11 0.0255 -0.1953 -0.2747 0.0000 0.0000 0.0000 788 156 -1491 0.0
C12 -0.0321 -0.1156 -0.1767 0.0000 0.0000 0.0000 -1202 -3964 2695 0.0
C13 0.0899 0.1125 0.0984 0.0000 0.0000 0.0000 -14 -1 -21 0.0
C14 0.1818 0.1960 0.0132 0.0000 0.0000 0.0000 -9 -11 -6 0.0
C15 0.2119 0.0505 0.0333 0.0000 0.0000 0.0000 18 10 -16 0.0
H16 -0.1853 -0.0492 0.4634 0.0000 0.0000 0.0000 10 -5 22 0.0
H17 -0.2771 0.0605 0.3601 0.0000 0.0000 0.0000 10 -24 0 0.0
H18 -0.2800 -0.1144 0.3285 0.0000 0.0000 0.0000 -3 -8 -5 0.0
H19 0.0745 -0.1134 0.2205 0.0000 0.0000 0.0000 -12 -7 8 0.0
H20 0.0198 -0.1439 0.3860 0.0000 0.0000 0.0000 3 0 1 0.0
H21 -0.0639 -0.2206 0.2495 0.0000 0.0000 0.0000 1 5 -2 0.0
H22 -0.2382 0.0093 0.1158 0.0000 0.0000 0.0000 -23 22 10 0.0
H23 -0.2046 0.0966 -0.0852 0.0000 0.0000 0.0000 -233 319 310 0.0
H24 -0.0766 0.2147 -0.1061 0.0000 0.0000 0.0000 244 -334 -397 0.0
H25 0.0232 0.1881 -0.3142 0.0000 0.0000 0.0000 -85 13 158 0.0
H26 0.1264 0.0471 -0.4885 0.0000 0.0000 0.0000 5 59 -19 0.0
H27 0.1288 -0.1993 -0.4633 0.0000 0.0000 0.0000 -20 -16 31 0.0
H28 0.0261 -0.3029 -0.2631 0.0000 0.0000 0.0000 -34 88 52 0.0
H29 -0.0750 -0.1608 -0.0881 0.0000 0.0000 0.0000 29 -1004 92 0.0
H30 0.0988 0.1273 0.2053 0.0000 0.0000 0.0000 -16 -10 -23 0.0
H31 0.2437 0.2686 0.0634 0.0000 0.0000 0.0000 3 8 4 0.0
H32 0.1474 0.2256 -0.0848 0.0000 0.0000 0.0000 12 -7 -8 0.0
H33 0.2941 0.0238 0.0980 0.0000 0.0000 0.0000 6 0 5 0.0
H34 0.1957 -0.0154 -0.0508 0.0000 0.0000 0.0000 9 10 9 0.0

Sum of the work: 159.8 kJ/mol. Energy above the relaxed shape: 183.8 kJ/mol

## OC[C@H](C[C@H]1CO1)C1CC1

atom x y z dx dy dz Fx Fy Fz work
O1 0.1729 -0.0488 -0.0161 -0.0132 0.0115 0.0105 5553 -713 -7973 82.6
C2 0.0973 -0.1195 0.0579 0.0144 -0.0138 -0.0013 -7789 1892 2011 70.4
C3 -0.0357 -0.0223 0.0571 0.0064 -0.0053 -0.0012 -4064 860 2961 17.1
C4 -0.0993 0.0150 -0.0738 -0.0142 -0.0012 0.0111 9751 -685 -2431 82.3
C5 -0.0940 -0.0956 -0.1677 0.0120 0.0086 0.0042 -5291 -7005 -339 62.6
C6 -0.0787 -0.0987 -0.3122 0.0012 0.0011 0.0033 251 -820 -1496 2.8
O7 0.0169 -0.1706 -0.2236 0.0042 -0.0062 0.0037 1416 3024 643 5.2
C8 -0.0275 0.1220 0.1426 0.0012 0.0100 0.0059 -3826 -3910 -4771 35.9
C9 0.1051 0.1716 0.1484 0.0016 -0.0089 -0.0078 2714 1473 -682 1.7
C10 0.0482 0.1151 0.2632 0.0149 -0.0020 -0.0101 -3687 -790 7481 64.5
H11 0.1664 -0.0925 -0.1200 0.0050 -0.0048 -0.0044 195 1758 3907 12.3
H12 0.0370 -0.2033 0.0320 -0.0171 0.0044 -0.0003 1045 -1621 -901 12.4
H13 0.1075 -0.1146 0.1616 -0.0177 -0.0048 0.0022 1546 -524 1603 10.7
H14 -0.1234 -0.0863 0.0970 -0.0016 -0.0100 -0.0078 1132 717 494 6.4
H15 0.0011 0.0837 -0.1289 0.0110 0.0033 0.0022 -2556 -1071 1224 14.5
H16 -0.1750 0.0775 -0.0765 0.0036 0.0048 0.0053 -3819 2415 38 1.0
H17 -0.1743 -0.1991 -0.1422 0.0030 -0.0212 -0.0059 1745 3156 64 31.0
H18 -0.0663 0.0106 -0.3468 -0.0223 0.0180 0.0122 842 -2001 -299 29.2
H19 -0.1028 -0.1926 -0.3811 0.0295 -0.0258 0.0011 -710 2874 1116 46.9
H20 -0.1163 0.1976 0.1190 -0.0030 0.0192 -0.0043 1911 -1802 764 21.8
H21 0.1937 0.1222 0.1170 0.0029 -0.0085 -0.0001 256 282 -1001 0.8
H22 0.0929 0.2730 0.1609 -0.0130 -0.0153 0.0096 1347 2333 -424 28.6
H23 0.0699 0.0119 0.3100 -0.0057 -0.0145 -0.0039 -144 1883 -904 11.5
H24 -0.0117 0.1885 0.3388 0.0007 0.0066 -0.0077 2183 -1728 -1085 0.8

Sum of the work: 653.0 kJ/mol. Energy above the relaxed shape: 706.8 kJ/mol